**Geometry of NC(=O)c1nnccc1F, C5H4FN3O, computed (isolated molecules, Å, at the energy minimum)**

Rotational constants (GHz): 2.259, 1.294, 0.823

14
C5H4FN3O
H 0.0491 -0.9579 -2.5119
C -1.1688 -0.9344 1.7966
C 0.8596 0.6184 -1.4977
N -1.2448 -1.5215 0.6039
C 0.2474 0.7566 0.9814
F 0.9643 1.8498 1.1589
N -0.5802 -0.9837 -0.4064
H -1.7299 -1.4186 2.5827
N 0.6420 -0.1509 -2.5837
H -0.3851 0.6723 3.0234
C -0.4315 0.2165 2.0463
C 0.1539 0.1211 -0.2602
O 1.5512 1.6167 -1.4851
H 1.0728 0.1155 -3.4483